## Calculated enthalpies of homolysis (isolated molecules, 298.15 K, ±0.5 kcal/mol)

### C=Cc1ccc(N)s1

bond  radicals formed                         enthalpy of homolysis (kcal/mol)
C-C   [CH]=C (vinyl radical) + Nc1cc[c]s1     122.6
C-H   C=Cc1c[c]c(N)s1 + [H] (hydrogen atom)   116.2
C-H   C=Cc1[c]cc(N)s1 + [H] (hydrogen atom)   115.1
C-H   [CH]=Cc1ccc(N)s1 + [H] (hydrogen atom)  111.7
C-N   C=Cc1cc[c]s1 + [NH2] (amino radical)    105.3
C-H   C=[C]c1ccc(N)s1 + [H] (hydrogen atom)   101.6
N-H   C=Cc1ccc([NH])s1 + [H] (hydrogen atom)  77.7

### CC#CCOCCC

bond  radicals formed                        enthalpy of homolysis (kcal/mol)
C-C   [CH3] (methyl radical) + [C]#CCOCCC    125.4
C-C   [C]#CC + [CH2]OCCC                     118.9
C-H   [CH2]CCOCC#CC + [H] (hydrogen atom)    101.6
C-H   CC#CCOC[CH]C + [H] (hydrogen atom)     99.9
C-H   CC#CCO[CH]CC + [H] (hydrogen atom)     95.7
C-H   [CH2]C#CCOCCC + [H] (hydrogen atom)    91.1
C-C   [CH2]COCC#CC + [CH3] (methyl radical)  90.5
C-O   CC#CC[O] + [CH2]CC                     86.9
C-C   [CH2]OCC#CC + [CH2]C (ethyl radical)   86.8
C-H   CC#C[CH]OCCC + [H] (hydrogen atom)     85.3
C-O   [CH2]C#CC + CCC[O]                     72.1

### O=CC(=O)C=CC(O)F

bond  radicals formed                             enthalpy of homolysis (kcal/mol)
C-H   O=CC(=O)C=[C]C(O)F + [H] (hydrogen atom)    109.3
C-H   O=CC(=O)[C]=CC(O)F + [H] (hydrogen atom)    107.5
O-H   [O]C(F)C=CC(=O)C=O + [H] (hydrogen atom)    106.4
C-C   [CH]=CC(=O)C=O + O[CH]F                     100.5
C-C   O=[C]C=O + [CH]=CC(O)F                      94.7
C-H   O=[C]C(=O)C=CC(O)F + [H] (hydrogen atom)    87.3
C-F   O=CC(=O)C=C[CH]O + [F] (fluorine atom)      85.5
C-O   O=CC(=O)C=C[CH]F + [OH] (hydroxyl radical)  82.4
C-H   O=CC(=O)C=C[C](O)F + [H] (hydrogen atom)    77.2
C-C   [CH]=O (formyl radical) + O=[C]C=CC(O)F     72.5

### C#CCC1C=C(CF)C1

bond  radicals formed                           enthalpy of homolysis (kcal/mol)
C-H   [C]#CCC1C=C(CF)C1 + [H] (hydrogen atom)   133.2
C-C   [C]#C + [CH2]C1C=C(CF)C1                  124.8
C-H   C#CCC1[C]=C(CF)C1 + [H] (hydrogen atom)   111.8
C-C   C#CCC1C=[C]C1 + [CH2]F                    104.1
C-F   C#CCC1C=C([CH2])C1 + [F] (fluorine atom)  96.2
C-H   C#CCC1[CH]C(CF)=C1 + [H] (hydrogen atom)  93.1
C-H   C#CC[C]1C=C(CF)C1 + [H] (hydrogen atom)   90.6
C-H   C#C[CH]C1C=C(CF)C1 + [H] (hydrogen atom)  88.8
C-H   C#CCC1C=C([CH]F)C1 + [H] (hydrogen atom)  84.9
C-C   C#C[CH2] + FCC1=C[CH]C1                   70.3

### FC(F)c1cnn[nH]1

bond  radicals formed                          enthalpy of homolysis (kcal/mol)
C-H   FC(F)c1[c]nn[nH]1 + [H] (hydrogen atom)  120.1
C-C   F[CH]F + [c]1cnn[nH]1                    112.1
N-H   FC(F)C1=CN=N[N]1 + [H] (hydrogen atom)   107.9
C-F   [F] (fluorine atom) + F[CH]c1cnn[nH]1    107.5
C-H   F[C](F)c1cnn[nH]1 + [H] (hydrogen atom)  96.1

### C=CC(N=C=O)OC

bond  radicals formed                          enthalpy of homolysis (kcal/mol)
C-H   [CH]=CC(N=C=O)OC + [H] (hydrogen atom)   111.6
C-H   C=[C]C(N=C=O)OC + [H] (hydrogen atom)    110.7
C-H   [CH2]OC(C=C)N=C=O + [H] (hydrogen atom)  97.9
C-C   [CH]=C (vinyl radical) + CO[CH]N=C=O     93.7
C-O   C=CC([O])N=C=O + [CH3] (methyl radical)  84.7
C-H   C=C[C](N=C=O)OC + [H] (hydrogen atom)    79.2
C-N   C=C[CH]OC + [N]=C=O                      76.4
C-O   C=C[CH]N=C=O + C[O] (methoxy radical)    69.9

### N#CCC=O

bond  radicals formed                     enthalpy of homolysis (kcal/mol)
C-C   [C]#N + [CH2]C=O                    110.3
C-H   N#CC[C]=O + [H] (hydrogen atom)     90.8
C-H   N#C[CH]C=O + [H] (hydrogen atom)    88.3
C-C   [CH2]C#N + [CH]=O (formyl radical)  73.4